## Electron affinities of radicals (calculated, gas phase, 298.15 K, machine-learned potential, ±3 kJ/mol)

radical	anion	electron affinity (kJ/mol)
[NH]C(=O)c1cccc(N(CNO)C(F)F)c1N	[NH-]C(=O)c1cccc(N(CNO)C(F)F)c1N	336
[NH]c1c(C(N)=O)cccc1N(CNO)C(F)F	[NH-]c1c(C(N)=O)cccc1N(CNO)C(F)F	289
[C]#Cc1nc2ccc(Cc3ccccc3)cc2[nH]1	[C-]#Cc1nc2ccc(Cc3ccccc3)cc2[nH]1	345
C#CC1=Nc2ccc(Cc3ccccc3)cc2[N]1	C#Cc1nc2ccc(Cc3ccccc3)cc2[n-]1	327
[C]#Cc1ccnc(N(C)C)c1	[C-]#Cc1ccnc(N(C)C)c1	331